## Computed binding of pairs of molecules (gas phase, best geometry found, against the relaxed molecules far apart, machine-learned potential, ±0.004 eV)

pair                       interaction energy (eV)
[C-]#N with Clc1ccccc1     -0.503
[SiH3]/C=C/Cl with CN(C)C  -0.208
C=NCCCl with CC(N)=O       -0.417